Computed proton affinities (gas phase, 298.15 K, from a machine-learned potential, ±0.7 kcal/mol)

**CC(S)c1ccc2nsnc2c1**

| ion formed | atom | proton affinity (kcal/mol) |
| --- | --- | --- |
| CC(S)c1ccc2ns[nH+]c2c1 | N | 207.6 |
| CC(S)c1ccc2[nH+]snc2c1 | N | 207.1 |
| CC([SH2+])c1ccc2nsnc2c1 | S | 190.7 |

**CC(c1cc(CO)c(C#N)c([N+](=O)[O-])n1)C(N)O**

| ion formed | atom | proton affinity (kcal/mol) |
| --- | --- | --- |
| CC(c1cc(CO)c(C#N)c([N+](=O)[O-])n1)C([NH3+])O | N | 223.8 |
| CC(c1cc(CO)c(C#N)c([N+](=O)[O-])[nH+]1)C(N)O | N | 220.1 |
| CC(c1cc(CO)c(C#[NH+])c([N+](=O)[O-])n1)C(N)O | N | 196.9 |
| CC(c1cc(C[OH2+])c(C#N)c([N+](=O)[O-])n1)C(N)O | O | 184.7 |

**CC(c1cc2ccccc2cn1)C1CCC2CCCC2CC1**

| ion formed | atom | proton affinity (kcal/mol) |
| --- | --- | --- |
| CC(c1cc2ccccc2c[nH+]1)C1CCC2CCCC2CC1 | N | 234.0 |

**CC(c1cc[nH]n1)C(Cn1cnc([N+](=O)[O-])n1)B(O)O**

| ion formed | atom | proton affinity (kcal/mol) |
| --- | --- | --- |
| CC(c1cc[nH][nH+]1)C(Cn1cnc([N+](=O)[O-])n1)B(O)O | N | 220.3 |
| CC(c1cc[nH]n1)C(Cn1c[nH+]c([N+](=O)[O-])n1)B(O)O | N | 211.5 |
| CC(c1cc[nH]n1)C(Cn1cnc([N+](=O)[O-])[nH+]1)B(O)O | N | 206.5 |
| CC(c1cc[nH]n1)C(Cn1cnc([N+](=O)[O-])n1)B(O)[OH2+] | O | 186.1 |

**CC(c1ccc2cc3nnccc3cc2c1)C1CCNCC1**

| ion formed | atom | proton affinity (kcal/mol) |
| --- | --- | --- |
| CC(c1ccc2cc3n[nH+]ccc3cc2c1)C1CCNCC1 | N | 232.7 |
| CC(c1ccc2cc3[nH+]nccc3cc2c1)C1CCNCC1 | N | 231.0 |
| CC(c1ccc2cc3nnccc3cc2c1)C1CC[NH2+]CC1 | N | 227.5 |

**CC(c1ccc2ccsc2c1)c1cn(CNc2nnns2)cn1**

| ion formed | atom | proton affinity (kcal/mol) |
| --- | --- | --- |
| CC(c1ccc2ccsc2c1)c1cn(CNc2nnns2)c[nH+]1 | N | 236.9 |
| CC(c1ccc2ccsc2c1)c1cn(CNc2nn[nH+]s2)cn1 | N | 217.7 |
| CC(c1ccc2ccsc2c1)c1cn(CNc2n[nH+]ns2)cn1 | N | 215.7 |
| CC(c1ccc2ccsc2c1)c1cn(CNc2[nH+]nns2)cn1 | N | 214.5 |
| CC(c1ccc2ccsc2c1)c1cn(C[NH2+]c2nnns2)cn1 | N | 193.5 |

**CC(c1ccc2nncnc2c1)C1COCOC1**

| ion formed | atom | proton affinity (kcal/mol) |
| --- | --- | --- |
| CC(c1ccc2n[nH+]cnc2c1)C1COCOC1 | N | 223.4 |
| CC(c1ccc2[nH+]ncnc2c1)C1COCOC1 | N | 217.4 |
| CC(c1ccc2nnc[nH+]c2c1)C1COCOC1 | N | 214.4 |
| CC(c1ccc2nncnc2c1)C1COC[OH+]C1 | O | 196.3 |

**CC(c1cccc(OC(=O)c2ccc[nH]2)c1)c1nn[nH]n1**

| ion formed | atom | proton affinity (kcal/mol) |
| --- | --- | --- |
| CC(c1cccc(OC(=O)c2ccc[nH]2)c1)c1n[nH]n[nH+]1 | N | 224.7 |
| CC(c1cccc(OC(=[OH+])c2ccc[nH]2)c1)c1nn[nH]n1 | O | 220.5 |
| CC(c1cccc(OC(=O)c2ccc[nH]2)c1)c1nn[nH][nH+]1 | N | 213.5 |
| CC(c1cccc(OC(=O)c2ccc[nH]2)c1)c1n[nH][nH+]n1 | N | 197.7 |

**CC(c1cccc(OCOC(F)(F)F)c1)C1CCO1**

| ion formed | atom | proton affinity (kcal/mol) |
| --- | --- | --- |
| CC(c1cccc(OCOC(F)(F)F)c1)C1CC[OH+]1 | O | 207.5 |
| CC(c1cccc([OH+]COC(F)(F)F)c1)C1CCO1 | O | 186.5 |